**Conformers, calculated (gas phase, atoms numbered as in the SMILES, hydrogens last, from a machine-learned potential, ±0.4 kJ/mol)**

CS[C@@H]1C[C@H](N)CCC[C@H]1OCn1cnnn1:

conformer	shape	energy above the lowest (kJ/mol)
1	C1-S2-C3-C4 58°; C4-C5-N6-H25 65°; C9-C10-O11-C12 -124°; C10-O11-C12-N13 70°; O11-C12-N13-C14 75°	0.00
2	C1-S2-C3-C4 57°; C4-C5-N6-H25 -65°; C9-C10-O11-C12 -118°; C10-O11-C12-N13 69°; O11-C12-N13-C14 75°	1.62
3	C1-S2-C3-C4 53°; C4-C5-N6-H25 179°; C9-C10-O11-C12 -117°; C10-O11-C12-N13 70°; O11-C12-N13-C14 76°	7.05
4	C1-S2-C3-C4 -137°; C4-C5-N6-H25 -64°; C9-C10-O11-C12 -105°; C10-O11-C12-N13 71°; O11-C12-N13-C14 74°	7.74
5	C1-S2-C3-C4 55°; C4-C5-N6-H25 65°; C9-C10-O11-C12 -138°; C10-O11-C12-N13 62°; O11-C12-N13-C14 -106°	9.08

CS[C@@H]1C[C@@H](N)N[C@H](C(F)F)C1:

conformer	shape	energy above the lowest (kJ/mol)
1	C1-S2-C3-C4 -169°; C4-C5-N6-H20 -58°; N7-C8-C9-F10 -64°; S2 on C3 equatorial; N6 on C5 axial; C9 on C8 equatorial	0.00
2	C1-S2-C3-C4 -70°; C4-C5-N6-H20 64°; N7-C8-C9-F10 178°; S2 on C3 equatorial; N6 on C5 axial; C9 on C8 equatorial	0.99
3	C1-S2-C3-C4 58°; C4-C5-N6-H20 63°; N7-C8-C9-F10 178°; S2 on C3 equatorial; N6 on C5 axial; C9 on C8 equatorial	3.39
4	C1-S2-C3-C4 -169°; C4-C5-N6-H20 -61°; N7-C8-C9-F10 -55°; S2 on C3 equatorial; N6 on C5 axial; C9 on C8 equatorial	7.13
5	C1-S2-C3-C4 67°; C4-C5-N6-H20 174°; N7-C8-C9-F10 -65°; S2 on C3 equatorial; N6 on C5 axial; C9 on C8 equatorial	8.20

CS[C@@H]1C[C@@](/N=C(/C(=O)O)c2nnno2)(NO)C[C@H]1C:

conformer	shape	energy above the lowest (kJ/mol)
1	C1-S2-C3-C4 63°; C4-C5-N6-C7 102°; N6-C7-C8-O9 177°; C7-C8-O10-H27 0°; N6-C7-C11-N12 93°; hydrogen bond O10-H···N6 2.01 Å; hydrogen bond O17-H···N12 2.03 Å	0.00
2	C1-S2-C3-C4 -70°; C4-C5-N6-C7 136°; N6-C7-C8-O9 -175°; C7-C8-O10-H27 -1°; N6-C7-C11-N12 56°; hydrogen bond O10-H···N6 1.99 Å; hydrogen bond N16-H···N12 2.17 Å	7.10
3	C1-S2-C3-C4 56°; C4-C5-N6-C7 136°; N6-C7-C8-O9 -175°; C7-C8-O10-H27 -1°; N6-C7-C11-N12 57°; hydrogen bond O10-H···N6 1.99 Å; hydrogen bond N16-H···N12 2.16 Å	8.37
4	C1-S2-C3-C4 -175°; C4-C5-N6-C7 136°; N6-C7-C8-O9 -175°; C7-C8-O10-H27 -1°; N6-C7-C11-N12 57°; hydrogen bond O10-H···N6 1.99 Å; hydrogen bond N16-H···N12 2.16 Å	9.57
5	C1-S2-C3-C4 64°; C4-C5-N6-C7 51°; N6-C7-C8-O9 -178°; C7-C8-O10-H27 -1°; N6-C7-C11-N12 59°; hydrogen bond O10-H···N6 2.01 Å; hydrogen bond N16-H···N12 2.16 Å	24.33

CS[C@@H]1C[C@@](/N=C(\C(=O)O)c2nnno2)(NO)C[C@@H]1C:

conformer	shape	energy above the lowest (kJ/mol)
1	C1-S2-C3-C4 -159°; C4-C5-N6-C7 104°; N6-C7-C8-O9 94°; C7-C8-O10-H27 -174°; N6-C7-C11-N12 4°; hydrogen bond O17-H···O9 1.93 Å	0.00
2	C1-S2-C3-C4 -63°; C4-C5-N6-C7 -52°; N6-C7-C8-O9 91°; C7-C8-O10-H27 173°; N6-C7-C11-N12 176°; hydrogen bond O17-H···N6 2.13 Å	2.18
3	C1-S2-C3-C4 -177°; C4-C5-N6-C7 55°; N6-C7-C8-O9 -127°; C7-C8-O10-H27 -11°; N6-C7-C11-N12 -149°	7.28
4	C1-S2-C3-C4 -67°; C4-C5-N6-C7 78°; N6-C7-C8-O9 -70°; C7-C8-O10-H27 176°; N6-C7-C11-N12 170°	9.60
5	C1-S2-C3-C4 -72°; C4-C5-N6-C7 90°; N6-C7-C8-O9 106°; C7-C8-O10-H27 -175°; N6-C7-C11-N12 169°	10.61